## Effects of one substituent, calculated (isolated molecules, 298.15 K, from a machine-learned potential, ±2 kJ/mol)

### Bond dissociation enthalpy

substituent: molecule | product | bond dissociation enthalpy (kJ/mol)
- tert-butyl: C#CC(C)CC(C)(C)C | C#C[CH]CC(C)(C)C + [CH3] | 317.4
- methylthio: C#CC(C)CSC | C#C[CH]CSC + [CH3] | 322.1
- hydroxymethyl: C#CC(C)CCO | C#C[CH]CCO + [CH3] | 324.7
- bromo: C#CC(C)CBr | C#C[CH]CBr + [CH3] | 325.7
- H: C#CC(C)C (isopropylacetylene) | C#C[CH]C + [CH3] | 326.0
- trifluoromethyl: C#CC(C)CC(F)(F)F | C#C[CH]CC(F)(F)F + [CH3] | 326.0
- aminomethyl: C#CC(C)CCN | C#C[CH]CCN + [CH3] | 328.1
- formyl: C#CC(C)CC=O | C#C[CH]CC=O + [CH3] | 328.3
- cyclopropyl: C#CC(C)CC1CC1 | C#C[CH]CC1CC1 + [CH3] | 328.8
- ethyl: C#CC(C)CCC | C#C[CH]CCC + [CH3] | 329.1
- vinyl: C#CC(C)CC=C | C#C[CH]CC=C + [CH3] | 329.1
- carboxy: C#CC(C)CC(=O)O | C#C[CH]CC(=O)O + [CH3] | 329.9
- chloro: C#CC(C)CCl | C#C[CH]CCl + [CH3] | 331.2
- benzyl: C#CC(C)CCc1ccccc1 | C#C[CH]CCc1ccccc1 + [CH3] | 331.6
- acetoxy: C#CC(C)COC(C)=O | C#C[CH]COC(C)=O + [CH3] | 331.8
- methoxy: C#CC(C)COC | C#C[CH]COC + [CH3] | 333.5
- ethynyl: C#CCC(C)C#C | C#C[CH]CC#C + [CH3] | 333.9
- fluoro: C#CC(C)CF | C#C[CH]CF + [CH3] | 334.8
- hydroxy: C#CC(C)CO | C#C[CH]CO + [CH3] | 335.2
- cyano: C#CC(C)CC#N | C#C[CH]CC#N + [CH3] | 335.9

### Deprotonation enthalpy

substituent: molecule | product | deprotonation enthalpy (kJ/mol)
- acetyl: CC(=O)C(CO)Cc1cccs1 | CC(=O)C(C[O-])Cc1cccs1 | 1514.7
- dimethylphosphino: CP(C)C(CO)Cc1cccs1 | CP(C)C(C[O-])Cc1cccs1 | 1523.2
- 4-methylphenyl: Cc1ccc(C(CO)Cc2cccs2)cc1 | Cc1ccc(C(C[O-])Cc2cccs2)cc1 | 1533.9
- isopropyl: CC(C)C(CO)Cc1cccs1 | CC(C)C(C[O-])Cc1cccs1 | 1538.0
- cyclobutyl: OCC(Cc1cccs1)C1CCC1 | [O-]CC(Cc1cccs1)C1CCC1 | 1541.5
- H: OCCCc1cccs1 | [O-]CCCc1cccs1 | 1549.8